One bond to hydrogen stretched or pressed, computed positions (Å) and forces (kcal/mol/Å, ±0.2). Atoms in the order of the SMILES, hydrogens last

molecule             bond    relaxed length (Å)  length (Å)  force on H, away from its neighbour (kcal/mol/Å)  energy above the relaxed shape (kcal/mol)
C=C(C#CC)CO/C=C/CCO  C8–H20  1.082               1.299       -96.6                                             12.8

C=C(C#CC)CO/C=C/CCO

atom x y z Fx Fy Fz
C1 1.283 -1.704 1.517 -0.1 0.0 -0.2
C2 1.545 -1.082 0.364 -0.4 -0.4 0.2
C3 2.633 -0.169 0.205 0.5 0.7 -0.1
C4 3.525 0.622 0.000 -0.2 -0.1 -0.2
C5 4.610 1.572 -0.220 -0.1 -0.7 -0.5
C6 0.730 -1.299 -0.890 0.8 1.6 0.2
O7 -0.441 -2.061 -0.688 -7.5 -2.1 1.8
C8 -1.522 -1.407 -0.188 -64.7 -54.1 0.4
C9 -1.598 -0.145 0.247 -5.7 -4.4 0.1
C10 -2.887 0.451 0.722 -0.3 1.5 0.3
C11 -3.434 1.464 -0.279 -0.1 -0.6 0.6
O12 -3.750 0.860 -1.519 0.0 0.2 -0.3
H13 1.898 -1.536 2.387 0.1 0.1 0.2
H14 0.446 -2.383 1.594 0.0 0.0 0.0
H15 5.576 1.080 -0.125 0.0 0.0 0.0
H16 4.567 2.380 0.506 -0.1 0.5 0.5
H17 4.545 2.006 -1.217 0.0 -0.1 0.1
H18 1.327 -1.860 -1.608 0.0 -0.2 -0.2
H19 0.482 -0.335 -1.341 0.0 0.1 -0.2
H20 -2.553 -2.197 -0.161 76.5 59.0 -2.1
H21 -0.722 0.491 0.249 0.6 -0.7 -0.1
H22 -3.633 -0.333 0.867 0.5 -0.2 -0.2
H23 -2.739 0.951 1.682 -0.1 -0.1 -0.4
H24 -2.710 2.274 -0.417 0.2 0.4 -0.1
H25 -4.359 1.900 0.091 -0.1 0.1 0.1
H26 -2.992 0.326 -1.773 -0.2 -0.3 0.2